Enthalpies of isomers (calculated, gas phase, 298.15 K)

C18H19F3N2O (±0.3 kcal/mol):

isomer: ΔH relative to the lowest isomer listed (kcal/mol)
- FC(F)(F)O[C@]1(Cc2cccnc2)CCN[C@H]1Cc1ccccc1: 0.0
- FC(F)(F)O[C@]1(Cc2cccnc2)CCN[C@@H]1Cc1ccccc1: 0.1

C9H10O2 (±0.2 kcal/mol):

- C#C/C(=C/C=C)C(=O)CCO: 3.0
- C#C/C(=C\C=C)C(=O)CCO: 0.0

C5H8O3S (±0.19 kcal/mol):

- CS[C@H]1O[C@H]1OC(C)=O: 0.8
- CS[C@H]1O[C@@H]1OC(C)=O: 0.0

C5H9BrO (±0.17 kcal/mol):

- C[C@H]1C[C@H](Br)CO1: 0.0
- C[C@H]1C[C@@H](Br)CO1: 0.5

C12H13BO2 (±0.7 kcal/mol):

- COc1ccc(BCc2ccco2)cc1: 2.6
- COc1ccc(CBc2ccco2)cc1: 0.0

C5H12BrNS (±0.4 kcal/mol):

- CN(C)CC[C@H](S)Br: 6.0
- CSC[C@H](Br)N(C)C: 0.0

C4H4N2O (±0.3 kcal/mol):

- N#C[C@H]1N[C@@H]1C=O: 14.3
- N#CC(=N)CC=O: 0.0

C5H9NO3S (±0.2 kcal/mol):

- CS(=O)(=O)/C=C/[C@H](N)C=O: 0.0
- CS(=O)(=O)/C=C\[C@H](N)C=O: 1.1